**Calculated enthalpies of isomers (isolated molecules, 298.15 K)**

**C11H11NO2S2 (±0.03 eV)**

| isomer | enthalpy above the lowest of these (eV) |
| --- | --- |
| COC(=O)CSSCc1ccc(C#N)cc1 | 0.123 |
| CC(=O)OCSSCc1ccc(C#N)cc1 | 0.000 |

**C5H7FO4S (±0.009 eV)**

| isomer | enthalpy above the lowest of these (eV) |
| --- | --- |
| CS(=O)(=O)[C@H]1C[C@@H](F)C(=O)O1 | 0.117 |
| CS(=O)(=O)[C@H]1C[C@H](F)C(=O)O1 | 0.000 |

**C6H8BrNO3 (±0.009 eV)**

| isomer | enthalpy above the lowest of these (eV) |
| --- | --- |
| O=C1NC(=O)[C@@H](Br)[C@H]1CCO | 0.030 |
| O=C1NC(=O)[C@H](CCO)[C@H]1Br | 0.000 |

**C5H5F5O2 (±0.02 eV)**

| isomer | enthalpy above the lowest of these (eV) |
| --- | --- |
| O=C(COC(F)(F)F)CC(F)F | 0.498 |
| O=C(CC(F)F)OCC(F)(F)F | 0.000 |